Geometry (computed, gas phase, Å, at the energy minimum)

23
C9H12FP
C 0.372 2.857 2.373
C -0.208 0.450 1.893
H 0.381 3.749 1.749
C -0.262 -1.851 -2.432
H -0.542 2.860 2.963
C 0.473 1.612 1.537
C 0.705 -0.739 -0.011
H 0.144 -1.003 -2.985
C 1.275 1.582 0.396
P 0.920 -2.219 -1.055
H -1.708 -0.683 -1.336
H -0.651 -1.592 1.423
F -2.464 -1.271 -3.102
C 1.400 0.423 -0.359
H 2.047 0.421 -1.228
C -1.671 -1.551 -1.992
C -0.099 -0.708 1.130
H 1.815 2.473 0.101
H 1.214 2.927 3.062
H -2.115 -2.407 -1.483
H -0.839 0.451 2.772
H 0.068 -3.069 -0.312
H -0.253 -2.710 -3.105
SMILES: Cc1ccc([P@H]CCF)cc1